Calculated tautomers (gas phase, 298.15 K, ±1.4 to 3 kJ/mol):

tautomer A: tautomer B; ΔH (A to B) (kJ/mol); ΔG (A to B) (kJ/mol)
O=C(CC(F)F)ON=Cc1ccccc1: OC(=CC(F)F)ON=Cc1ccccc1; 82.2; 82.9
Oc1cc(Br)on1: O=c1cc(Br)o[nH]1; 18.5; 18.3
OC=Cc1ccccc1: O=CCc1ccccc1; -22.4; -25.5
CC(=O)Nc1ccc2cc(OC(C)=O)oc2c1: C=C(O)Nc1ccc2cc(OC(=C)O)oc2c1; 212.0; 215.5
CC(=O)Nc1ccc2cc(OC(C)=O)oc2c1: C=C(O)Oc1cc2ccc(N=C(C)O)cc2o1; 152.2; 155.2
CC(=O)Nc1ccc2cc(OC(C)=O)oc2c1: C=C(O)Nc1ccc2cc(OC(C)=O)oc2c1; 103.2; 106.2
CC(=O)Nc1ccc2cc(OC(C)=O)oc2c1: C=C(O)Oc1cc2ccc(NC(C)=O)cc2o1; 109.9; 111.2
CN(CC(=O)O)C(=O)CC=O: CN(CC(=O)O)C(=O)C=CO; -9.3; -6.4
CN(CC(=O)O)C(=O)CC=O: CN(C=C(O)O)C(O)=CC=O; 99.5; 102.4
CN(CC(=O)O)C(=O)CC=O: CN(CC(=O)O)C(O)=CC=O; 4.3; 9.2
CN(CC(=O)O)C(=O)CC=O: CN(C=C(O)O)C(=O)C=CO; 68.6; 74.8
COC(=O)CC=C=O: COC(O)=CC#CO; 208.1; 206.3
COC(=O)CC=C=O: COC(=O)CC#CO; 128.7; 123.8
COC(=O)CC=C=O: COC(O)=CC=C=O; 91.0; 91.3
CC(=O)Nc1ccnc(CO)c1: CC(=O)N=c1cc[nH]c(CO)c1; 72.5; 73.3
CC(=O)Nc1ccnc(CO)c1: C=C(O)Nc1ccnc(CO)c1; 98.1; 100.7
CC(=O)Nc1ccnc(CO)c1: CC(O)=Nc1ccnc(CO)c1; 42.1; 44.0
CC(=O)Nc1ccnc(CO)c1: C=C(O)N=c1cc[nH]c(CO)c1; 147.6; 150.9
Nc1ccc(C=C(C=O)C2CC2)cc1: N=C1C=CC(C=C(C=O)C2CC2)=CC1; 117.5; 115.0
Nc1ccc(C=C(C=O)C2CC2)cc1: N=C1C=CC(=CC(C=O)C2CC2)C=C1; 97.3; 94.0
Nc1ccc(C=C(C=O)C2CC2)cc1: N=C1C=CC(=CC(=CO)C2CC2)C=C1; 107.6; 107.3
C#CC1CC(=O)N(C(F)(F)F)C1: C#CC1C=C(O)N(C(F)(F)F)C1; 98.1; 98.3
CC(=O)Nc1ccc2ccc(N(C)C)nc2c1: C=C(O)Nc1ccc2ccc(N(C)C)nc2c1; 100.0; 102.0
CC(=O)Nc1ccc2ccc(N(C)C)nc2c1: C=C(O)N=c1ccc2ccc(N(C)C)[nH]c-2c1; 198.9; 202.6
CC(=O)Nc1ccc2ccc(N(C)C)nc2c1: CC(O)=Nc1ccc2ccc(N(C)C)nc2c1; 40.5; 42.9
CC(=O)Nc1ccc2ccc(N(C)C)nc2c1: CC(=O)N=c1ccc2ccc(N(C)C)[nH]c-2c1; 130.1; 130.3
CC(=O)Oc1ccc2ccc(S(C)(=O)=O)cc2n1: C=C(O)Oc1ccc2ccc(S(C)(=O)=O)cc2n1; 83.6; 88.0